**Deprotonation enthalpies of Cc1csc(F)c1N (computed, isolated molecules, 298.15 K, machine-learned potential, ±0.5 kcal/mol)**

ion formed	atom	deprotonation enthalpy (kcal/mol)
Cc1csc(F)c1[NH-]	N	365.9